# Reaction thermochemistry, calculated (gas phase, 298.15 K, ±2 to 5 kJ/mol)

| reaction | type | heat of reaction (kJ/mol) |
| --- | --- | --- |
| O=Cc1cc[nH]c1 + hydrogen cyanide (C#N) -> N#CC(O)c1cc[nH]c1 | addition of hydrogen cyanide to the carbonyl group | -33 |
| O=Cc1cc[nH]c1 + methanol (CO) -> COC(O)c1cc[nH]c1 | addition of methanol to the carbonyl group | -29 |
| O=Cc1cc[nH]c1 + chlorine (ClCl) -> O=Cc1cc[nH]c1Cl + hydrogen chloride (Cl) | chlorination of the aromatic ring | -110 |
| O=Cc1cc[nH]c1 + hydrogen peroxide (OO) -> O=C(O)c1cc[nH]c1 + water (O) | oxidation of the C(=O)-H group with hydrogen peroxide | -366 |
| O=Cc1cc[nH]c1Cl + hydrogen ([H][H]) -> OCc1cc[nH]c1Cl | hydrogenation of the C=O bond | -55 |
| O=Cc1cc[nH]c1Cl + chlorine (ClCl) -> O=Cc1c(Cl)c[nH]c1Cl + hydrogen chloride (Cl) | chlorination of the aromatic ring | -102 |
| O=Cc1cc[nH]c1Cl + water (O) -> OC(O)c1cc[nH]c1Cl | hydration of the carbonyl group | -8 |
| O=Cc1cc[nH]c1Cl + hydrogen peroxide (OO) -> O=C(O)c1cc[nH]c1Cl + water (O) | oxidation of the C(=O)-H group with hydrogen peroxide | -361 |
| O=Cc1ccc(Oc2nnc(C(=O)Nc3cccnc3)s2)cc1 + methanol (CO) -> COC(O)c1ccc(Oc2nnc(C(=O)Nc3cccnc3)s2)cc1 | addition of methanol to the carbonyl group | -37 |
| O=Cc1ccc(Oc2nnc(C(=O)Nc3cccnc3)s2)cc1 + hydrogen ([H][H]) -> O=C(Nc1cccnc1)c1nnc(Oc2ccc(CO)cc2)s1 | hydrogenation of the C=O bond | -60 |
| O=Cc1ccc(Oc2nnc(C(=O)Nc3cccnc3)s2)cc1 + hydrogen cyanide (C#N) -> N#CC(O)c1ccc(Oc2nnc(C(=O)Nc3cccnc3)s2)cc1 | addition of hydrogen cyanide to the carbonyl group | -37 |
| O=Cc1ccc(Oc2nnc(C(=O)Nc3cccnc3)s2)cc1 + chlorine (ClCl) -> O=Cc1ccc(Oc2nnc(C(=O)Nc3cnccc3Cl)s2)cc1 + hydrogen chloride (Cl) | chlorination of the aromatic ring | -119 |
| O=Cc1cccc(CCCc2[nH]nc3c2OC(O)NCC3)c1 + methanol (CO) -> COC(O)c1cccc(CCCc2[nH]nc3c2OC(O)NCC3)c1 | addition of methanol to the carbonyl group | -65 |
| O=Cc1cccc(CCCc2[nH]nc3c2OC(O)NCC3)c1 + chlorine (ClCl) -> O=Cc1cccc(CCC(Cl)c2[nH]nc3c2OC(O)NCC3)c1 + hydrogen chloride (Cl) | chlorination of a saturated carbon | -135 |
| O=Cc1cccc(CCCc2[nH]nc3c2OC(O)NCC3)c1 + water (O) -> OC1NCCc2n[nH]c(CCCc3cccc(C(O)O)c3)c2O1 | hydration of the carbonyl group | -19 |
| O=Cc1cccc(CCCc2[nH]nc3c2OC(O)NCC3)c1 + hydrogen cyanide (C#N) -> N#CC(O)c1cccc(CCCc2[nH]nc3c2OC(O)NCC3)c1 | addition of hydrogen cyanide to the carbonyl group | -48 |
| O=Cc1cccc(CNC2CCCc3nnccc32)c1 + methylamine (CN) -> CN=Cc1cccc(CNC2CCCc3nnccc32)c1 + water (O) | imine formation with methylamine | -20 |
| O=Cc1cccc(CNC2CCCc3nnccc32)c1 + methane (C) -> formaldehyde (C=O) + Cc1cccc(CNC2CCCc3nnccc32)c1 | exchange of groups with methane | 51 |
| O=Cc1cccc(CNC2CCCc3nnccc32)c1 + nitric acid (O[N+](=O)[O-]) -> O=Cc1cccc(CNC2CCCc3nnccc32)c1[N+](=O)[O-] + water (O) | nitration of the aromatic ring with nitric acid | -105 |
| O=Cc1cccc(CNC2CCCc3nnccc32)c1 + hydrogen peroxide (OO) -> O=C(O)c1cccc(CNC2CCCc3nnccc32)c1 + water (O) | oxidation of the C(=O)-H group with hydrogen peroxide | -366 |
| O=Cc1ccccc1C(CB(O)O)C1CCCSC1 + hydrogen ([H][H]) -> OCc1ccccc1C(CB(O)O)C1CCCSC1 | hydrogenation of the C=O bond | -73 |
| O=Cc1ccccc1C(CB(O)O)C1CCCSC1 + nitric acid (O[N+](=O)[O-]) -> O=Cc1c(C(CB(O)O)C2CCCSC2)cccc1[N+](=O)[O-] + water (O) | nitration of the aromatic ring with nitric acid | -105 |
| O=Cc1ccccc1C(CB(O)O)C1CCCSC1 + hydroxylamine (NO) -> ON=Cc1ccccc1C(CB(O)O)C1CCCSC1 + water (O) | oxime formation | -54 |
| O=Cc1ccccc1N=Cc1ccsc1 + hydroxylamine (NO) -> ON=Cc1ccccc1N=Cc1ccsc1 + water (O) | oxime formation | -55 |
| O=Cc1ccccc1N=Cc1ccsc1 + chlorine (ClCl) -> O=Cc1cccc(Cl)c1N=Cc1ccsc1 + hydrogen chloride (Cl) | chlorination of the aromatic ring | -114 |
| O=Cc1ccccc1N=Cc1ccsc1 + methanol (CO) -> COC(O)c1ccccc1N=Cc1ccsc1 | addition of methanol to the carbonyl group | -41 |
| O=Cc1ccccc1N=Cc1ccsc1 + hydrogen peroxide (OO) -> O=C(O)c1ccccc1N=Cc1ccsc1 + water (O) | oxidation of the C(=O)-H group with hydrogen peroxide | -368 |
| O=Cc1ccnnc1 + chlorine (ClCl) -> O=Cc1ccnnc1Cl + hydrogen chloride (Cl) | chlorination of the aromatic ring | -117 |
| O=Cc1ccnnc1 + hydroxylamine (NO) -> ON=Cc1ccnnc1 + water (O) | oxime formation | -61 |
| O=Cc1ccnnc1 + nitric acid (O[N+](=O)[O-]) -> O=Cc1ccnnc1[N+](=O)[O-] + water (O) | nitration of the aromatic ring with nitric acid | -91 |
| O=Cc1ccnnc1 + methane (C) -> formaldehyde (C=O) + Cc1ccnnc1 | exchange of groups with methane | 35 |